**Calculated electron affinities of radicals (gas phase, 298.15 K, ±0.03 eV)**

radical                              anion                                 electron affinity (eV)
[CH2]C(=O)Nc1cccc(NC(=O)CC(=O)OC)c1  [CH2-]C(=O)Nc1cccc(NC(=O)CC(=O)OC)c1  2.212
COC(=O)CC(=O)Nc1cccc([O])c1          COC(=O)CC(=O)Nc1cccc([O-])c1          2.568
COC(=O)CC(=O)Nc1cccc([N]C(C)=O)c1    COC(=O)CC(=O)Nc1cccc([N-]C(C)=O)c1    2.806
COC(=O)CC(=O)[N]c1cccc(O)c1          COC(=O)CC(=O)[N-]c1cccc(O)c1          3.034
COC(=O)[CH]C(=O)Nc1cccc(O)c1         COC(=O)[CH-]C(=O)Nc1cccc(O)c1         3.050
COC(=O)[CH]C(=O)Nc1cccc(NC(C)=O)c1   COC(=O)[CH-]C(=O)Nc1cccc(NC(C)=O)c1   3.101
COC(=O)CC(=O)[N]c1cccc(NC(C)=O)c1    COC(=O)CC(=O)[N-]c1cccc(NC(C)=O)c1    3.112